# Conformers, calculated (isolated molecules, atoms numbered as in the SMILES, hydrogens last, ±0.004 eV)

## CSc1cc2c(cc1SC)OCN2

conformer,shape,relative energy (eV)
1,C1-S2-C3-C4 -99°; C7-C8-S9-C10 4°,0.000
2,C1-S2-C3-C4 -105°; C7-C8-S9-C10 -107°,0.056

## CSc1cc2ccc(NC(=O)c3cccnc3)nc2cn1

conformer,shape,relative energy (eV)
1,C1-S2-C3-C4 180°; C7-C8-N9-C10 -11°; C8-N9-C10-O11 0°; N9-C10-C12-C13 156°,0.000
2,C1-S2-C3-C4 -180°; C7-C8-N9-C10 -1°; C8-N9-C10-O11 -4°; N9-C10-C12-C13 161°,0.000
3,C1-S2-C3-C4 -179°; C7-C8-N9-C10 -7°; C8-N9-C10-O11 -1°; N9-C10-C12-C13 -26°,0.026

## CSc1cc2nncnc2c2ccc(C(F)F)nc12

conformer,shape,relative energy (eV)
1,C1-S2-C3-C4 0°; C13-C14-C15-F16 -58°,0.000
2,C1-S2-C3-C4 -124°; C13-C14-C15-F16 79°,0.153

## CSc1ccc(B(O)O)c(/C(F)=N\[C@H](C)C(C)(C)c2ccon2)c1

conformer,shape,relative energy (eV)
1,C1-S2-C3-C4 177°; C5-C6-B7-O8 -179°; C6-B7-O8-H30 167°; C6-B7-O9-H31 178°; C6-C10-C11-F12 73°,0.000
2,C1-S2-C3-C4 -168°; C5-C6-B7-O8 154°; C6-B7-O8-H30 176°; C6-B7-O9-H31 176°; C6-C10-C11-F12 -61°,0.011
3,C1-S2-C3-C4 -3°; C5-C6-B7-O8 -160°; C6-B7-O8-H30 -177°; C6-B7-O9-H31 -177°; C6-C10-C11-F12 61°,0.031
4,C1-S2-C3-C4 79°; C5-C6-B7-O8 -154°; C6-B7-O8-H30 179°; C6-B7-O9-H31 6°; C6-C10-C11-F12 62°,0.172